**Torsional profiles (calculated, gas phase, the rest relaxed at each angle, atoms numbered as in the SMILES, hydrogens last, ±0.4 kJ/mol)**

**C=C[C@@H]1C[C@@H]1CF**

C1-C2-C3-C4 angle (degrees): torsional energy (kJ/mol)
0: 3
30: 11
60: 18
90: 12
120: 8
150: 9
180: 4
210: 0
240: 5
270: 12
300: 8
330: 2

**C/N=C/[N+](=O)[O-]**

N2-C3-N4-O5 angle (degrees): torsional energy (kJ/mol)
0: 0
30: 2
60: 7
90: 11
120: 7
150: 2
180: 0
210: 2
240: 7
270: 11
300: 7
330: 2

**ClCc1ccncc1**

Cl1-C2-C3-C4 angle (degrees): torsional energy (kJ/mol)
0: 2
30: 2
60: 1
90: 0
120: 1
150: 1
180: 2
210: 1
240: 1
270: 0
300: 1
330: 2